**Conformers, calculated (gas phase, atoms numbered as in the SMILES, hydrogens last, from a machine-learned potential, ±0.004 eV)**

CC/C(=C/c1cnc(C(F)(F)F)c(N(C)C)n1)CN

| conformer | shape | relative energy (eV) |
| --- | --- | --- |
| 1 | C1-C2-C3-C4 -118°; C3-C4-C5-C6 160°; N7-C8-C9-F10 32°; C8-C13-N14-C15 -46°; C2-C3-C18-N19 -95° | 0.000 |
| 2 | C1-C2-C3-C4 -2°; C3-C4-C5-C6 169°; N7-C8-C9-F10 -116°; C8-C13-N14-C15 86°; C2-C3-C18-N19 -98° | 0.025 |
| 3 | C1-C2-C3-C4 -106°; C3-C4-C5-C6 -168°; N7-C8-C9-F10 -123°; C8-C13-N14-C15 -84°; C2-C3-C18-N19 100° | 0.030 |
| 4 | C1-C2-C3-C4 -105°; C3-C4-C5-C6 -165°; N7-C8-C9-F10 117°; C8-C13-N14-C15 146°; C2-C3-C18-N19 90° | 0.050 |
| 5 | C1-C2-C3-C4 -4°; C3-C4-C5-C6 -36°; N7-C8-C9-F10 2°; C8-C13-N14-C15 -150°; C2-C3-C18-N19 -89° | 0.134 |

CC/C(=C\c1cnc(C(F)(F)F)c(N(C)C)n1)CN

| conformer | shape | relative energy (eV) |
| --- | --- | --- |
| 1 | C1-C2-C3-C4 88°; C3-C4-C5-C6 171°; N7-C8-C9-F10 31°; C8-C13-N14-C15 -42°; C2-C3-C18-N19 170° | 0.000 |
| 2 | C1-C2-C3-C4 -86°; C3-C4-C5-C6 -174°; N7-C8-C9-F10 -88°; C8-C13-N14-C15 -44°; C2-C3-C18-N19 -174° | 0.006 |
| 3 | C1-C2-C3-C4 -86°; C3-C4-C5-C6 -172°; N7-C8-C9-F10 -1°; C8-C13-N14-C15 -151°; C2-C3-C18-N19 -175° | 0.082 |
| 4 | C1-C2-C3-C4 -86°; C3-C4-C5-C6 -171°; N7-C8-C9-F10 -119°; C8-C13-N14-C15 151°; C2-C3-C18-N19 -180° | 0.087 |
| 5 | C1-C2-C3-C4 -79°; C3-C4-C5-C6 -177°; N7-C8-C9-F10 -118°; C8-C13-N14-C15 -150°; C2-C3-C18-N19 -55° | 0.102 |

C[C@H](CCC(=O)c1cnsn1)C1CCC1

| conformer | shape | relative energy (eV) |
| --- | --- | --- |
| 1 | C1-C2-C3-C4 66°; C2-C3-C4-C5 70°; C3-C4-C5-O6 10°; C4-C5-C7-C8 -178°; C1-C2-C12-C13 -66° | 0.000 |
| 2 | C1-C2-C3-C4 -177°; C2-C3-C4-C5 -63°; C3-C4-C5-O6 -20°; C4-C5-C7-C8 176°; C1-C2-C12-C13 -54° | 0.013 |
| 3 | C1-C2-C3-C4 65°; C2-C3-C4-C5 179°; C3-C4-C5-O6 -98°; C4-C5-C7-C8 -174°; C1-C2-C12-C13 -170° | 0.017 |
| 4 | C1-C2-C3-C4 -61°; C2-C3-C4-C5 -177°; C3-C4-C5-O6 -97°; C4-C5-C7-C8 -176°; C1-C2-C12-C13 -173° | 0.025 |
| 5 | C1-C2-C3-C4 -60°; C2-C3-C4-C5 -174°; C3-C4-C5-O6 -96°; C4-C5-C7-C8 -174°; C1-C2-C12-C13 -68° | 0.025 |

CC[C@H]1CCCCSC1

| conformer | shape | relative energy (eV) |
| --- | --- | --- |
| 1 | C1-C2-C3-C4 168° | 0.000 |
| 2 | C1-C2-C3-C4 58° | 0.001 |
| 3 | C1-C2-C3-C4 52° | 0.044 |
| 4 | C1-C2-C3-C4 164° | 0.055 |
| 5 | C1-C2-C3-C4 166° | 0.085 |

C=C(C)CC(=C=O)N(C)C

| conformer | shape | relative energy (eV) |
| --- | --- | --- |
| 1 | C1-C2-C4-C5 -125°; C2-C4-C5-C6 -131°; C4-C5-N8-C9 -164° | 0.000 |
| 2 | C1-C2-C4-C5 -113°; C2-C4-C5-C6 -111°; C4-C5-N8-C9 139° | 0.005 |
| 3 | C1-C2-C4-C5 -107°; C2-C4-C5-C6 22°; C4-C5-N8-C9 -74° | 0.028 |
| 4 | C1-C2-C4-C5 -12°; C2-C4-C5-C6 84°; C4-C5-N8-C9 72° | 0.060 |

OC[C@H]1CCC[C@@H](C[C@@H]2CC[C@H]3CCCC[C@]34CCC[C@H]24)N1

| conformer | shape | relative energy (eV) |
| --- | --- | --- |
| 1 | H23-O1-C2-C3 170°; O1-C2-C3-C4 178°; C6-C7-C8-C9 178°; C7-C8-C9-C10 -178° | 0.000 |
| 2 | H23-O1-C2-C3 -43°; O1-C2-C3-C4 -62°; C6-C7-C8-C9 63°; C7-C8-C9-C10 -160°; hydrogen bond O1-H···N22 2.25 Å | 0.014 |
| 3 | H23-O1-C2-C3 -39°; O1-C2-C3-C4 -64°; C6-C7-C8-C9 45°; C7-C8-C9-C10 -170°; hydrogen bond O1-H···N22 2.23 Å | 0.056 |
| 4 | H23-O1-C2-C3 71°; O1-C2-C3-C4 -62°; C6-C7-C8-C9 -57°; C7-C8-C9-C10 -65° | 0.068 |
| 5 | H23-O1-C2-C3 -176°; O1-C2-C3-C4 -61°; C6-C7-C8-C9 -170°; C7-C8-C9-C10 -86° | 0.076 |